Computed geometry (isolated molecules, Å, at the energy minimum)

O=C(Nc1cccnn1)[C@@H]1CCc2c(ccc3cncnc23)C1, C17H15N5O:

Rotational constants (GHz): 1.005, 0.092, 0.088

38
O=C(Nc1cccnn1)[C@@H]1CCc2c(ccc3cncnc23)C1 C17H15N5O
C -0.0182 -1.9556 0.6057
C 1.7620 3.2322 -3.4970
N 0.0508 2.1242 -2.1007
N -1.4734 -1.6100 3.9333
C -0.4414 -4.1816 1.4913
C -1.9086 -2.4188 4.8692
H -1.0263 0.3778 -0.6928
N -1.9196 -3.7767 4.8554
C -0.5281 0.1349 1.9320
C 1.9694 4.2774 -4.3662
C 0.0486 0.3105 -0.4976
C 0.4904 -1.1443 -0.5584
C 0.4611 3.1121 -2.9942
H -2.3070 -1.9602 5.7646
C -0.4929 -1.3593 1.7544
H -0.9223 2.2005 -1.8504
C 0.3251 0.8615 0.9042
H 2.5300 2.5372 -3.2043
C -0.9781 -2.1905 2.8050
H 0.9929 5.9463 -5.3447
H -1.5658 0.4743 1.8665
C 0.8925 5.1092 -4.6693
H 0.3902 -3.8051 -0.4285
C -1.4421 -4.3357 3.7667
C 0.0070 -3.3724 0.4868
H 1.3866 0.7191 1.1190
C 0.8024 1.1368 -1.5199
H -1.4359 -5.4200 3.7276
H -0.2059 0.3798 2.9430
H 2.9396 4.4528 -4.8068
N -0.3222 4.9393 -4.1594
N -0.5354 3.9356 -3.3182
H 0.1254 1.9332 0.9449
O 1.9815 0.9606 -1.7626
H 1.5826 -1.1667 -0.5785
H 0.1550 -1.6054 -1.4894
C -0.9478 -3.5936 2.6739
H -0.4220 -5.2590 1.3955

C=C(C)N(C(=O)O)c1ccc([N+](=O)[O-])cc1, C10H10N2O4:

Rotational constants (GHz): 1.217, 0.280, 0.241

26
C=C(C)N(C(=O)O)c1ccc([N+](=O)[O-])cc1 C10H10N2O4
H 2.5275 0.3431 -1.4475
H -1.9429 0.8487 -2.5367
O 2.7371 -0.7054 2.1207
C -1.2541 -1.0990 0.7359
C 1.8252 1.0085 0.4575
H -3.2672 -1.8175 0.5180
C 1.5355 -1.0956 1.6405
H 3.6297 0.0220 -0.1149
C -0.2519 -0.2900 0.1889
C 2.9281 0.7502 -0.5176
H 3.0274 -1.4353 2.6789
N 1.0120 -0.1350 0.8096
H -1.0722 -1.6478 1.6424
H 3.4656 1.6690 -0.7385
O -4.1850 0.0408 -2.7495
O -4.8437 -1.3502 -1.2250
H 0.6971 2.3085 1.6631
C -0.5098 0.4157 -0.9921
O 1.0329 -2.1529 1.9319
C 1.5189 2.1951 0.9718
H 0.2453 1.0585 -1.4163
C -2.7106 -0.5004 -1.0674
N -4.0102 -0.6120 -1.7299
H 2.0861 3.0716 0.6967
C -1.7370 0.3120 -1.6244
C -2.4838 -1.2027 0.1040

NS(=O)(=O)[C@@H](Nc1ncn[nH]1)c1ccc2nc[nH]c2c1CO, C11H13N7O3S:

Rotational constants (GHz): 0.470, 0.163, 0.156

35
NS(=O)(=O)[C@@H](Nc1ncn[nH]1)c1ccc2nc[nH]c2c1CO C11H13N7O3S
N -2.0782 3.1027 1.8826
N -3.3869 1.9775 0.5368
C 2.2188 -1.2454 1.6180
H 2.5923 -1.5920 2.5700
C 0.6915 0.1480 -2.2454
H 5.5522 -1.7070 -1.3822
C -0.9955 0.1705 0.1678
N -1.9723 -2.2466 1.1412
H -3.3639 4.8210 1.8173
O 1.7390 0.1491 -3.2103
H -1.0607 -2.6751 1.2220
C 3.0257 -1.2643 0.4837
N -1.4087 0.8615 1.3747
C 0.9307 -0.7654 1.4741
C 2.5227 -0.8051 -0.7499
H 3.5335 -0.7171 -2.5996
N 3.5692 -0.9658 -1.6276
H -0.1151 -0.5176 -2.5590
H -0.6155 1.1338 1.9374
O -3.4437 -0.7385 -0.1036
O -1.6046 -1.9315 -1.2745
H -2.3194 -1.8448 2.0006
H 0.2834 -0.7429 2.3405
N -3.9973 3.1862 0.6787
H 0.2875 1.1601 -2.1450
H 1.3480 0.3309 -4.0656
H -3.8205 1.2047 0.0558
H -1.1698 0.7864 -0.7189
C 4.6061 -1.4882 -0.9159
N 4.3348 -1.6863 0.3477
C 1.2247 -0.3157 -0.9156
C -2.2602 1.9547 1.2623
C 0.4330 -0.3035 0.2362
S -2.1047 -1.2469 -0.1285
C -3.1761 3.8126 1.4942

NS(=O)(=O)[C@@]1(CS[C@@H]2CCCNCC2)CCOCS1, C11H22N2O3S3:

Rotational constants (GHz): 0.690, 0.156, 0.144

41
NS(=O)(=O)[C@@]1(CS[C@@H]2CCCNCC2)CCOCS1 C11H22N2O3S3
C 0.5442 -1.7794 -0.6704
H 1.0917 1.0053 1.5578
C -2.2979 4.1898 -0.9677
H -0.8890 -1.2302 0.8567
H 2.1204 -4.0538 1.7718
C -2.0266 2.6937 -1.0487
C 1.0427 -4.0403 1.5583
H -2.3829 4.5198 0.0673
C -0.3228 -2.1116 0.5550
H 1.1893 -4.3948 -1.7781
N 0.7282 1.8861 1.9121
H 2.3755 -2.3007 -1.6688
S -0.7542 2.1858 1.3189
C 1.6267 -4.1093 -0.8195
H -0.1961 5.1118 0.0950
C -0.4846 0.7673 -1.0341
S 0.7001 3.2231 -1.1038
S 1.0997 -0.0365 -0.6509
H -0.5853 0.8099 -2.1182
H -0.0379 -1.9028 -1.5865
N 0.7395 -4.5772 0.2373
H 2.4725 -2.3498 0.0733
H 0.7503 -5.5858 0.2657
C -0.0801 4.8671 -0.9615
C 0.4899 -2.6042 1.7467
H 1.3592 2.6529 1.7180
O -1.0881 3.5137 1.7321
H -2.8228 2.1570 -0.5265
C -0.6713 2.1953 -0.5074
H -3.2277 4.4050 -1.4887
H -1.0387 -2.8818 0.2734
H 2.6241 -4.5688 -0.7638
H -2.0610 2.4026 -2.0998
H 0.6195 5.5479 -1.4389
O -1.2966 4.9476 -1.6336
C 1.8292 -2.6002 -0.7739
O -1.5870 1.0771 1.6681
H -0.1452 -2.5764 2.6318
H -1.2859 0.1539 -0.6228
H 0.5710 -4.7023 2.2826
H 1.3079 -1.9067 1.9417

O=S(=O)(c1ccccn1)[C@@H]1CC[C@H]2CCCO[C@@H]2C1, C14H19NO3S:

Rotational constants (GHz): 0.632, 0.210, 0.177

38
O=S(=O)(c1ccccn1)[C@@H]1CC[C@H]2CCCO[C@@H]2C1 C14H19NO3S
C 2.6497 -1.0578 -2.4272
H -1.0519 0.9445 -2.4351
C 1.0982 0.9498 -2.2748
H -2.2536 0.8183 5.5858
C 2.4571 -2.7068 -0.5676
H 3.8100 -2.8812 -2.2223
C -0.2806 1.4355 -1.8368
C -2.2689 0.9432 4.5134
H 0.5111 -1.0918 -2.5755
H -4.0792 0.3129 1.7170
C -0.5046 1.0920 -0.3639
C 1.2768 -0.5407 -2.0163
H -0.3817 2.5096 -1.9845
H -0.3587 1.9384 4.4375
S -2.1326 1.6524 0.0956
H 0.1665 1.6772 0.2691
H 1.2454 1.1628 -3.3350
H 2.8018 -0.9199 -3.4990
C -2.1960 1.3218 1.8497
O -2.1920 3.0717 -0.0945
H 1.8710 1.5034 -1.7313
H 3.1926 -2.1768 0.0525
C -1.2068 1.5749 3.8728
C 2.7955 -2.5243 -2.0369
O -3.1193 0.8076 -0.5198
C -3.2967 0.6616 2.3737
C -3.3310 0.4783 3.7513
H -1.0914 -0.9601 -0.6486
H 1.8040 -0.2994 0.0455
C -0.3377 -0.3987 -0.0936
H -0.4616 -0.6244 0.9662
H 2.1152 -3.1355 -2.6331
H 3.4170 -0.4656 -1.9167
H -4.1671 -0.0229 4.2170
H 2.4625 -3.7568 -0.2835
C 1.0417 -0.8409 -0.5403
O 1.1576 -2.2249 -0.2657
N -1.1622 1.7727 2.5547

O=S(=O)(c1ccccn1)[C@@H]1CC[C@H]2CCCO[C@H]2C1, C14H19NO3S:

Rotational constants (GHz): 0.655, 0.222, 0.187

38
O=S(=O)(c1ccccn1)[C@@H]1CC[C@H]2CCCO[C@H]2C1 C14H19NO3S
S 0.9410 0.1596 2.4586
C 0.7901 0.3479 0.6949
C -0.3267 -3.5129 2.3032
H 1.1365 -0.6020 0.2846
O -0.4981 -0.4068 -1.8317
C 0.1655 1.9283 -1.7035
H 1.3925 2.4093 0.7563
H 1.9743 0.7545 -1.7404
H -0.0647 -4.3624 1.6870
H -0.0408 0.7411 -4.9550
C 0.1964 0.6756 -3.8919
H -1.2979 -0.2259 0.5814
H -0.9579 2.4323 -3.4638
H -2.3588 -2.5632 4.8344
H -1.7805 -4.5753 3.4699
N 0.3266 -2.3795 2.0466
C -1.6097 -2.5095 4.0577
H 2.7296 1.2805 0.5533
O 2.3146 -0.0988 2.7748
C -0.6571 0.6109 0.3000
H -1.7696 -0.0685 -3.4155
H -1.1562 -0.4008 4.3322
H -0.5521 -1.3418 -3.6136
H 0.7634 2.7498 -3.6133
C 1.7037 1.4893 0.2542
C -1.2916 -3.6275 3.3001
C -0.9514 -1.3137 3.7941
H 1.2270 0.3284 -3.8108
H -0.1602 2.8707 -1.2505
C 1.6013 1.6593 -1.2577
C 0.0337 2.0380 -3.2233
H 2.2403 2.4832 -1.5808
C 0.0058 -1.3252 2.7909
H -1.0114 1.5013 0.8229
C -0.7756 0.8337 -1.1968
O 0.2493 1.2370 3.1142
C -0.7206 -0.3374 -3.2310
H -1.8107 1.1205 -1.4319